Geometry, computed (gas phase, Å, at the energy minimum):

CP(C)c1cc2ccc(NN)c(C(C)(C)C)c2[nH]1, C14H22N3P

40
CP(C)c1cc2ccc(NN)c(C(C)(C)C)c2[nH]1
C -3.228 -0.887 3.102
P -1.676 -0.319 3.914
C -0.799 -1.936 3.992
C -0.830 0.439 2.513
C -0.258 1.681 2.464
C 0.302 1.845 1.161
C 0.995 2.895 0.560
C 1.422 2.739 -0.736
C 1.183 1.553 -1.466
N 1.645 1.542 -2.801
N 2.865 2.204 -3.100
C 0.475 0.464 -0.914
C 0.219 -0.812 -1.735
C 1.548 -1.529 -2.043
C -0.633 -1.869 -1.020
C -0.573 -0.482 -3.015
C 0.048 0.660 0.423
N -0.641 -0.171 1.284
H -3.047 -1.489 2.210
H -3.831 -0.023 2.828
H -3.795 -1.488 3.814
H -0.810 -2.472 3.041
H 0.234 -1.771 4.292
H -1.278 -2.561 4.746
H -0.242 2.392 3.273
H 1.186 3.813 1.097
H 1.939 3.550 -1.224
H 1.701 0.622 -3.191
H 3.469 2.206 -2.284
H 2.658 3.167 -3.326
H 2.004 -1.862 -1.111
H 1.357 -2.409 -2.660
H 2.289 -0.921 -2.556
H -0.129 -2.278 -0.143
H -1.617 -1.485 -0.753
H -0.790 -2.701 -1.707
H -0.139 0.310 -3.616
H -0.661 -1.377 -3.633
H -1.578 -0.160 -2.743
H -0.985 -1.081 1.062

Rotational constants (GHz): 0.685, 0.232, 0.190

CP(C)c1cc2nc[nH]c2cc1CCO, C11H15N2OP

30
CP(C)c1cc2nc[nH]c2cc1CCO
C 3.062 0.646 -1.293
P 2.249 0.135 0.273
C 2.236 1.758 1.137
C 0.488 0.041 -0.259
C -0.059 1.052 -1.043
C -1.391 0.968 -1.439
N -2.147 1.840 -2.212
C -3.322 1.280 -2.273
N -3.404 0.092 -1.592
C -2.162 -0.132 -1.041
C -1.643 -1.157 -0.257
C -0.309 -1.072 0.133
C 0.227 -2.155 1.036
C 0.182 -1.736 2.502
O -1.136 -1.463 2.947
H 2.981 -0.160 -2.021
H 4.119 0.816 -1.090
H 2.639 1.555 -1.721
H 1.662 1.676 2.060
H 1.806 2.550 0.523
H 3.260 2.027 1.397
H 0.529 1.905 -1.356
H -4.173 1.683 -2.797
H -4.214 -0.492 -1.514
H -2.243 -2.006 0.044
H 1.258 -2.397 0.779
H -0.376 -3.055 0.915
H 0.832 -0.869 2.659
H 0.547 -2.546 3.131
H -1.499 -0.783 2.372

Rotational constants (GHz): 0.692, 0.434, 0.303